# Enthalpies of isomers of C15H13Cl (computed, gas phase, 298.15 K, from a machine-learned potential, ±0.011 eV)

isomer,ΔH relative to the lowest isomer listed (eV)
Clc1cccc(/C=C/Cc2ccccc2)c1,0.000
Clc1cccc(/C=C\Cc2ccccc2)c1,0.095